Geometry, calculated (gas phase, Å, at the energy minimum):

CC(=O)Nc1cccnc1C=O, C8H8N2O2:

Rotational constants (GHz): 1.447, 0.776, 0.507

20
CC(=O)Nc1cccnc1C=O
H -1.635 2.469 -1.934
H 3.438 1.422 0.449
H -2.205 -2.457 1.832
C 2.416 1.386 0.100
C -0.391 -1.900 0.875
C 1.902 2.441 -0.653
H -2.242 -2.704 0.085
H 1.986 -0.535 0.978
N -0.599 -0.743 0.160
C -0.127 1.398 -0.824
N 0.657 2.449 -1.106
C -1.487 1.531 -1.381
C 1.621 0.296 0.399
H -1.299 -3.799 1.129
H 2.511 3.301 -0.896
C 0.301 0.287 -0.071
H -1.514 -0.591 -0.249
C -1.616 -2.774 0.972
O 0.664 -2.189 1.403
O -2.382 0.713 -1.265

CC(=O)Nc1cccnc1Cc1ccccc1, C14H14N2O:

Rotational constants (GHz): 0.621, 0.394, 0.276

31
CC(=O)Nc1cccnc1Cc1ccccc1
C -3.216 -1.233 -0.258
C 3.051 2.205 0.772
H 0.172 -0.902 -0.507
C 1.718 -1.103 -1.802
H 3.878 2.867 0.558
H -1.379 1.944 0.945
C -1.896 1.054 0.611
H -3.396 2.140 -0.466
H 1.077 -2.073 -3.575
H 2.618 3.071 2.694
C -0.173 -0.316 1.847
C 0.963 0.578 1.419
H -4.572 0.106 -1.245
H -0.409 -0.046 2.875
O 2.825 -0.781 -2.183
C 0.898 -2.157 -2.507
C -2.080 -1.339 0.541
C 2.353 2.321 1.962
N 1.328 1.525 2.284
C -3.692 0.019 -0.623
C 2.672 1.235 -0.146
C -1.410 -0.200 0.985
N 1.110 -0.584 -0.688
H 0.162 -1.357 1.849
C -3.030 1.163 -0.185
H -1.712 -2.317 0.827
H 1.241 -3.138 -2.182
H -0.167 -2.072 -2.302
H -3.725 -2.127 -0.591
C 1.601 0.407 0.176
H 3.187 1.108 -1.083